**Calculated reaction energies (isolated molecules, 298.15 K, ±3 kJ/mol)**

| reaction | heat of reaction (kJ/mol) | Gibbs energy of reaction (kJ/mol) |
| --- | --- | --- |
| CN(C)C1CCCC1CN + ClCl = CN(C)C1(Cl)CCCC1CN + Cl | -155.4 | -149.2 |
| CN(C)C1CCCC1CN + ClCl = CN(C)C1C(Cl)CCC1CN + Cl | -129.7 | -124.4 |
| COc1ccc(N)[nH]1 + O[N+](=O)[O-] = COc1[nH]c(N)cc1[N+](=O)[O-] + O | -123.2 | -116.9 |
| COc1ccc(N)[nH]1 + ClCl = COc1cc(Cl)c(N)[nH]1 + Cl | -119.9 | -118.8 |
| CCc1c[nH]c(C)n1 + O[N+](=O)[O-] = CCc1nc(C)[nH]c1[N+](=O)[O-] + O | -128.8 | -122.0 |
| CCc1c[nH]c(C)n1 + ClCl = Cc1nc(CCCl)c[nH]1 + Cl | -123.6 | -120.6 |